## Acidities of CNc1cnccn1 (computed, isolated molecules, 298.15 K, from a machine-learned potential, ±0.02 eV)

| ion formed | atom | deprotonation enthalpy (eV) |
| --- | --- | --- |
| C[N-]c1cnccn1 | N | 15.385 |